# Conformers, calculated (gas phase, atoms numbered as in the SMILES, hydrogens last, ±0.004 eV)

## NCC(=O)OC(=O)Cc1ccc(Cl)cc1

conformer	shape	energy above the lowest (eV)
1	H16-N1-C2-C3 56°; N1-C2-C3-O4 -3°; C2-C3-O5-C6 161°; C3-O5-C6-O7 -43°; O5-C6-C8-C9 -64°	0.000
2	H16-N1-C2-C3 -160°; N1-C2-C3-O4 17°; C2-C3-O5-C6 -158°; C3-O5-C6-O7 -144°; O5-C6-C8-C9 40°	0.011
3	H16-N1-C2-C3 56°; N1-C2-C3-O4 -65°; C2-C3-O5-C6 -51°; C3-O5-C6-O7 -12°; O5-C6-C8-C9 -77°	0.024
4	H16-N1-C2-C3 -58°; N1-C2-C3-O4 0°; C2-C3-O5-C6 -177°; C3-O5-C6-O7 -120°; O5-C6-C8-C9 -149°	0.025
5	H16-N1-C2-C3 -60°; N1-C2-C3-O4 13°; C2-C3-O5-C6 -31°; C3-O5-C6-O7 -10°; O5-C6-C8-C9 174°	0.052

## CC(C)(C)[C@H]1N[C@H]1Br

conformer	shape	energy above the lowest (eV)
1	C1-C2-C5-N6 -21°	0.000
2	C1-C2-C5-N6 98°	0.059

## c1ccc(O[C@H]2CC[C@H](C3CC3)C2)cc1

conformer	shape	energy above the lowest (eV)
1	C3-C4-O5-C6 1°; C4-O5-C6-C7 74°; C8-C9-C10-C11 88°	0.000
2	C3-C4-O5-C6 178°; C4-O5-C6-C7 172°; C8-C9-C10-C11 156°	0.026
3	C3-C4-O5-C6 -177°; C4-O5-C6-C7 76°; C8-C9-C10-C11 86°	0.029
4	C3-C4-O5-C6 -1°; C4-O5-C6-C7 171°; C8-C9-C10-C11 36°	0.058
5	C3-C4-O5-C6 -176°; C4-O5-C6-C7 76°; C8-C9-C10-C11 -148°	0.067

## CC(=O)OCOC(=N)Cc1ccc(C#N)cc1

conformer	shape	energy above the lowest (eV)
1	C1-C2-O4-C5 177°; C2-O4-C5-O6 -81°; O4-C5-O6-C7 177°; C5-O6-C7-N8 4°; O6-C7-C9-C10 -178°	0.000
2	C1-C2-O4-C5 180°; C2-O4-C5-O6 76°; O4-C5-O6-C7 -177°; C5-O6-C7-N8 -8°; O6-C7-C9-C10 -89°	0.007
3	C1-C2-O4-C5 -175°; C2-O4-C5-O6 79°; O4-C5-O6-C7 -139°; C5-O6-C7-N8 -13°; O6-C7-C9-C10 -56°	0.015